# Conformers (calculated, gas phase, atoms numbered as in the SMILES, hydrogens last, from a machine-learned potential, ±0.1 kcal/mol)

## CP(C)[C@H]1[C@@H](C(N)=O)NCC[C@@H]1S(=O)(=O)c1nnsn1

| conformer | shape | energy above the lowest (kcal/mol) |
| --- | --- | --- |
| 1 | C1-P2-C4-C5 26°; C4-C5-C6-N7 167°; C5-C6-N7-H29 -177°; C11-C12-S13-O14 51°; C12-S13-C16-N17 -52°; P2 on C4 equatorial; C6 on C5 axial; S13 on C12 equatorial | 0.00 |
| 2 | C1-P2-C4-C5 68°; C4-C5-C6-N7 140°; C5-C6-N7-H29 169°; C11-C12-S13-O14 31°; C12-S13-C16-N17 67° | 2.91 |
| 3 | C1-P2-C4-C5 46°; C4-C5-C6-N7 -22°; C5-C6-N7-H29 -174°; C11-C12-S13-O14 -57°; C12-S13-C16-N17 52°; P2 on C4 equatorial; C6 on C5 axial; S13 on C12 equatorial | 3.53 |
| 4 | C1-P2-C4-C5 -109°; C4-C5-C6-N7 144°; C5-C6-N7-H29 175°; C11-C12-S13-O14 28°; C12-S13-C16-N17 81°; P2 on C4 axial; C6 on C5 equatorial; S13 on C12 axial | 3.78 |
| 5 | C1-P2-C4-C5 72°; C4-C5-C6-N7 122°; C5-C6-N7-H29 -11°; C11-C12-S13-O14 172°; C12-S13-C16-N17 37° | 4.08 |

## C[C@@H](c1cnc(S(C)(=O)=O)[nH]1)[C@](C)(c1cn[nH]n1)c1nnon1

| conformer | shape | energy above the lowest (kcal/mol) |
| --- | --- | --- |
| 1 | C1-C2-C3-C4 36°; N5-C6-S7-C8 58°; C1-C2-C12-C13 -54°; C2-C12-C14-C15 117°; C2-C12-C19-N20 44° | 0.00 |
| 2 | C1-C2-C3-C4 29°; N5-C6-S7-C8 50°; C1-C2-C12-C13 -62°; C2-C12-C14-C15 152°; C2-C12-C19-N20 53°; hydrogen bond N11-H···N18 2.22 Å | 0.04 |
| 3 | C1-C2-C3-C4 32°; N5-C6-S7-C8 53°; C1-C2-C12-C13 -56°; C2-C12-C14-C15 132°; C2-C12-C19-N20 47° | 0.05 |
| 4 | C1-C2-C3-C4 26°; N5-C6-S7-C8 12°; C1-C2-C12-C13 -58°; C2-C12-C14-C15 -70°; C2-C12-C19-N20 54° | 0.71 |

## COc1csc(C(N)=O)n1

| conformer | shape | energy above the lowest (kcal/mol) |
| --- | --- | --- |
| 1 | C1-O2-C3-C4 -180°; S5-C6-C7-N8 -180°; C6-C7-N8-H15 -1° | 0.00 |
| 2 | C1-O2-C3-C4 0°; S5-C6-C7-N8 -180°; C6-C7-N8-H15 0° | 0.22 |
| 3 | C1-O2-C3-C4 179°; S5-C6-C7-N8 -1°; C6-C7-N8-H15 178° | 7.00 |

## F[C@@H]1CC[C@@H]2CCCC[C@@H]2[C@H](CNc2csnn2)C1

| conformer | shape | energy above the lowest (kcal/mol) |
| --- | --- | --- |
| 1 | C10-C11-C12-N13 50°; C11-C12-N13-C14 61°; C12-N13-C14-C15 29°; C4 on C5 axial; C11 on C10 equatorial | 0.00 |
| 2 | C10-C11-C12-N13 161°; C11-C12-N13-C14 175°; C12-N13-C14-C15 20°; C4 on C5 axial; C11 on C10 equatorial | 0.15 |
| 3 | C10-C11-C12-N13 54°; C11-C12-N13-C14 -180°; C12-N13-C14-C15 -18°; C4 on C5 axial; C11 on C10 equatorial | 0.64 |
| 4 | C10-C11-C12-N13 49°; C11-C12-N13-C14 62°; C12-N13-C14-C15 -158°; C4 on C5 axial; C11 on C10 equatorial | 0.90 |
| 5 | C10-C11-C12-N13 56°; C11-C12-N13-C14 -175°; C12-N13-C14-C15 -160°; C4 on C5 axial; C11 on C10 equatorial | 1.04 |

## F[C@@H]1CC[C@@H]2CCCC[C@H]2[C@H](CNc2csnn2)C1

| conformer | shape | energy above the lowest (kcal/mol) |
| --- | --- | --- |
| 1 | C10-C11-C12-N13 164°; C11-C12-N13-C14 -87°; C12-N13-C14-C15 17°; C4 on C5 equatorial; C11 on C10 equatorial | 0.00 |
| 2 | C10-C11-C12-N13 -64°; C11-C12-N13-C14 90°; C12-N13-C14-C15 31°; C4 on C5 equatorial; C11 on C10 equatorial | 0.37 |
| 3 | C10-C11-C12-N13 -67°; C11-C12-N13-C14 91°; C12-N13-C14-C15 21°; C4 on C5 equatorial; C11 on C10 equatorial | 0.41 |
| 4 | C10-C11-C12-N13 174°; C11-C12-N13-C14 -180°; C12-N13-C14-C15 -21°; C4 on C5 equatorial; C11 on C10 equatorial | 0.86 |
| 5 | C10-C11-C12-N13 173°; C11-C12-N13-C14 -86°; C12-N13-C14-C15 -166°; C4 on C5 equatorial; C11 on C10 equatorial | 1.26 |

## O=C(O)CC[C@@H](Cl)C1CCC1

| conformer | shape | energy above the lowest (kcal/mol) |
| --- | --- | --- |
| 1 | O1-C2-O3-H12 0°; O1-C2-C4-C5 4°; C2-C4-C5-C6 69°; C4-C5-C6-Cl7 63°; C5-C6-C8-C9 69° | 0.00 |
| 2 | O1-C2-O3-H12 0°; O1-C2-C4-C5 5°; C2-C4-C5-C6 69°; C4-C5-C6-Cl7 63°; C5-C6-C8-C9 -173° | 0.76 |
| 3 | O1-C2-O3-H12 0°; O1-C2-C4-C5 -1°; C2-C4-C5-C6 176°; C4-C5-C6-Cl7 62°; C5-C6-C8-C9 172° | 0.97 |
| 4 | O1-C2-O3-H12 0°; O1-C2-C4-C5 5°; C2-C4-C5-C6 69°; C4-C5-C6-Cl7 62°; C5-C6-C8-C9 -70° | 1.84 |
| 5 | O1-C2-O3-H12 0°; O1-C2-C4-C5 4°; C2-C4-C5-C6 70°; C4-C5-C6-Cl7 67°; C5-C6-C8-C9 61° | 1.93 |